One bond to hydrogen stretched or pressed: calculated positions (Å) and forces (eV/Å, ±0.009); atoms in the order of the SMILES, hydrogens last

| molecule | bond | relaxed length (Å) | length (Å) | force on H, away from its neighbour (eV/Å) | energy above the relaxed shape (eV) |
| --- | --- | --- | --- | --- | --- |
| C#C[C@H]1C[C@H]1/C=C/C(C)(C)C | C11–H26 | 1.090 | 1.200 | -2.629 | 0.160 |
| CC[C@H]1N[C@H]1N | C1–H8 | 1.089 | 1.306 | -3.948 | 0.527 |
| C=C(/C=C/c1ccccc1)c1ccc(C#N)cc1 | C8–H25 | 1.081 | 0.995 | 3.905 | 0.155 |
| COC(CC(C)=O)(OC)c1ccc(C)cc1 | C4–H20 | 1.090 | 0.959 | 6.370 | 0.365 |
| N#CCC/N=C/c1ccc(C#N)cc1 | C4–H18 | 1.089 | 0.957 | 6.411 | 0.369 |
| CC(=O)/C(Cc1ccc(N)cc1)=N/O | N10–H23 | 1.006 | 1.107 | -3.316 | 0.184 |

**C#C[C@H]1C[C@H]1/C=C/C(C)(C)C**

C1: at (2.079, 1.718, -2.926); force (-0.002, 0.002, -0.025)
C2: at (2.277, 1.879, -1.747); force (-0.006, 0.002, 0.023)
C3: at (2.503, 2.062, -0.339); force (0.037, 0.005, 0.032)
C4: at (1.558, 2.920, 0.463); force (0.018, 0.005, -0.002)
C5: at (1.547, 1.433, 0.669); force (-0.012, -0.005, -0.025)
C6: at (0.406, 0.634, 0.191); force (-0.002, -0.022, 0.023)
C7: at (-0.033, -0.466, 0.807); force (0.001, 0.045, -0.040)
C8: at (-1.182, -1.341, 0.380); force (-0.095, -0.098, -0.014)
C9: at (-2.208, -1.385, 1.516); force (-0.011, 0.013, 0.022)
C10: at (-0.645, -2.755, 0.142); force (0.030, -0.014, 0.020)
C11: at (-1.856, -0.837, -0.890); force (-1.752, -1.430, -0.552)
H12: at (1.912, 1.581, -3.965); force (-0.001, -0.001, -0.004)
H13: at (3.543, 2.084, -0.045); force (-0.028, -0.001, -0.007)
H14: at (1.985, 3.542, 1.235); force (-0.005, 0.000, -0.004)
H15: at (0.724, 3.347, -0.073); force (-0.005, 0.000, 0.001)
H16: at (2.022, 1.069, 1.570); force (0.003, -0.004, 0.006)
H17: at (-0.073, 0.982, -0.716); force (-0.001, 0.005, -0.013)
H18: at (0.477, -0.791, 1.711); force (0.001, -0.005, 0.006)
H19: at (-3.026, -2.062, 1.265); force (0.003, -0.003, -0.007)
H20: at (-2.626, -0.394, 1.699); force (0.007, -0.007, 0.000)
H21: at (-1.749, -1.736, 2.442); force (0.001, 0.005, -0.007)
H22: at (-1.459, -3.433, -0.120); force (-0.014, 0.000, -0.001)
H23: at (-0.158, -3.142, 1.039); force (-0.002, 0.008, -0.012)
H24: at (0.084, -2.760, -0.668); force (0.000, 0.002, -0.002)
H25: at (-1.155, -0.807, -1.724); force (-0.061, -0.063, -0.038)
H26: at (-2.758, -1.570, -1.189); force (1.973, 1.614, 0.642)
H27: at (-2.267, 0.163, -0.751); force (-0.076, -0.055, -0.021)

**CC[C@H]1N[C@H]1N**

C1: at (0.683, 0.053, -2.117); force (2.789, -1.091, -1.514)
C2: at (0.893, 0.125, -0.611); force (0.194, -0.064, -0.049)
C3: at (-0.355, 0.583, 0.089); force (-0.058, 0.004, -0.078)
N4: at (-1.392, -0.454, 0.316); force (0.014, 0.023, 0.011)
C5: at (-0.713, 0.187, 1.460); force (0.000, -0.033, -0.004)
N6: at (0.162, -0.579, 2.286); force (-0.006, 0.025, -0.001)
H7: at (-0.132, -0.632, -2.350); force (0.157, -0.086, -0.093)
H8: at (1.758, -0.368, -2.728); force (-3.266, 1.277, 1.815)
H9: at (0.429, 1.032, -2.523); force (0.169, -0.048, -0.090)
H10: at (1.181, -0.859, -0.240); force (-0.003, 0.008, 0.000)
H11: at (1.708, 0.810, -0.372); force (-0.003, -0.003, -0.003)
H12: at (-0.710, 1.557, -0.232); force (0.002, 0.000, 0.011)
H13: at (-2.320, -0.065, 0.187); force (0.003, -0.002, 0.003)
H14: at (-1.298, 0.894, 2.034); force (0.011, 0.004, -0.003)
H15: at (-0.375, -1.097, 2.968); force (-0.011, -0.006, 0.011)
H16: at (0.663, -1.259, 1.733); force (0.008, -0.007, -0.015)

**C=C(/C=C/c1ccccc1)c1ccc(C#N)cc1**

C1: at (-1.468, -2.787, 1.144); force (-0.016, 0.013, 0.014)
C2: at (-0.789, -1.776, 0.576); force (-0.010, -0.004, -0.006)
C3: at (-1.241, -0.398, 0.742); force (0.036, 0.020, -0.007)
C4: at (-0.539, 0.694, 0.393); force (-0.021, -0.010, 0.005)
C5: at (-0.961, 2.083, 0.580); force (-0.028, 0.004, 0.008)
C6: at (-2.272, 2.443, 0.917); force (-0.022, -0.022, 0.009)
C7: at (-2.617, 3.774, 1.097); force (0.033, -0.049, -0.022)
C8: at (-1.663, 4.776, 0.939); force (0.958, -3.595, -0.480)
C9: at (-0.361, 4.435, 0.595); force (0.016, -0.088, -0.006)
C10: at (-0.017, 3.101, 0.414); force (0.040, 0.025, -0.015)
C11: at (0.430, -2.062, -0.219); force (0.030, -0.014, 0.019)
C12: at (1.479, -2.796, 0.338); force (0.012, 0.012, -0.048)
C13: at (2.611, -3.097, -0.407); force (-0.010, 0.006, 0.006)
C14: at (2.703, -2.661, -1.728); force (0.009, 0.000, -0.001)
C15: at (3.873, -2.964, -2.502); force (-0.010, 0.002, 0.015)
N16: at (4.819, -3.206, -3.125); force (-0.002, -0.002, -0.004)
C17: at (1.661, -1.926, -2.299); force (0.005, -0.016, 0.022)
C18: at (0.539, -1.627, -1.543); force (-0.007, 0.011, -0.016)
H19: at (-2.356, -2.596, 1.732); force (0.006, -0.006, -0.007)
H20: at (-1.154, -3.814, 1.024); force (0.003, -0.009, -0.001)
H21: at (-2.204, -0.285, 1.226); force (-0.024, -0.002, 0.011)
H22: at (0.443, 0.564, -0.047); force (0.011, -0.004, -0.003)
H23: at (-3.031, 1.680, 1.026); force (0.006, -0.003, -0.001)
H24: at (-3.635, 4.034, 1.352); force (0.009, -0.004, 0.002)
H25: at (-1.914, 5.730, 1.066); force (-0.991, 3.744, 0.500)
H26: at (0.387, 5.205, 0.465); force (-0.020, -0.008, 0.002)
H27: at (0.998, 2.837, 0.146); force (-0.004, -0.001, 0.001)
H28: at (1.407, -3.122, 1.366); force (-0.005, -0.009, 0.021)
H29: at (3.423, -3.659, 0.030); force (-0.003, 0.000, -0.002)
H30: at (1.738, -1.599, -3.325); force (-0.002, 0.010, -0.014)
H31: at (-0.270, -1.060, -1.984); force (0.003, 0.000, -0.002)

**COC(CC(C)=O)(OC)c1ccc(C)cc1**

C1: at (3.374, 0.549, 0.930); force (-0.026, -0.004, -0.035)
O2: at (2.204, 0.443, 0.126); force (0.017, 0.025, -0.018)
C3: at (0.991, 0.574, 0.807); force (0.143, -0.046, -0.043)
C4: at (0.848, -0.409, 1.983); force (5.381, -1.054, -2.545)
C5: at (0.967, -1.859, 1.552); force (0.089, 0.033, -0.033)
C6: at (-0.310, -2.627, 1.342); force (-0.008, 0.049, 0.022)
O7: at (2.055, -2.372, 1.405); force (0.022, -0.054, -0.013)
O8: at (0.873, 1.841, 1.419); force (-0.010, -0.025, -0.001)
C9: at (1.033, 2.932, 0.523); force (-0.020, 0.034, 0.029)
C10: at (-0.108, 0.340, -0.214); force (0.033, -0.002, 0.013)
C11: at (0.133, -0.331, -1.408); force (0.012, -0.006, -0.004)
C12: at (-0.917, -0.600, -2.282); force (-0.010, -0.011, -0.028)
C13: at (-2.222, -0.210, -1.989); force (0.009, 0.018, 0.027)
C14: at (-3.355, -0.530, -2.922); force (0.014, 0.037, -0.023)
C15: at (-2.450, 0.473, -0.792); force (-0.020, -0.031, -0.042)
C16: at (-1.409, 0.741, 0.085); force (-0.002, 0.021, 0.047)
H17: at (3.300, 1.392, 1.617); force (0.004, 0.009, 0.010)
H18: at (3.548, -0.373, 1.481); force (-0.002, -0.008, 0.008)
H19: at (4.195, 0.718, 0.239); force (-0.003, 0.001, 0.005)
H20: at (-0.005, -0.241, 2.387); force (-5.680, 1.103, 2.665)
H21: at (1.627, -0.192, 2.712); force (0.078, -0.018, -0.052)
H22: at (-0.974, -2.084, 0.668); force (0.003, -0.004, -0.002)
H23: at (-0.088, -3.613, 0.945); force (0.002, -0.014, -0.001)
H24: at (-0.827, -2.722, 2.298); force (-0.003, -0.005, 0.002)
H25: at (0.889, 3.830, 1.115); force (0.005, -0.011, -0.007)
H26: at (2.029, 2.938, 0.082); force (0.011, -0.007, 0.000)
H27: at (0.292, 2.901, -0.278); force (-0.004, -0.005, -0.009)
H28: at (1.139, -0.641, -1.648); force (-0.015, 0.006, 0.006)
H29: at (-0.715, -1.121, -3.210); force (-0.001, 0.008, 0.015)
H30: at (-4.132, 0.231, -2.869); force (0.009, -0.015, -0.002)
H31: at (-3.008, -0.595, -3.952); force (-0.008, 0.000, 0.013)
H32: at (-3.810, -1.486, -2.665); force (-0.014, -0.022, 0.008)
H33: at (-3.453, 0.799, -0.549); force (-0.004, 0.003, 0.006)
H34: at (-1.599, 1.277, 1.007); force (-0.001, -0.007, -0.014)

**N#CCC/N=C/c1ccc(C#N)cc1**

N1: at (-1.073, -3.161, 2.144); force (0.064, -0.055, 0.005)
C2: at (-1.944, -2.411, 2.022); force (-0.081, 0.062, 0.007)
C3: at (-3.031, -1.458, 1.803); force (0.079, -0.088, 0.017)
C4: at (-2.936, -0.835, 0.409); force (4.827, -3.680, 0.758)
N5: at (-1.738, -0.026, 0.326); force (0.085, -0.037, -0.014)
C6: at (-0.813, -0.449, -0.436); force (0.035, 0.012, -0.001)
C7: at (0.466, 0.260, -0.582); force (0.003, -0.008, -0.019)
C8: at (0.719, 1.446, 0.113); force (-0.053, 0.010, 0.037)
C9: at (1.928, 2.098, -0.041); force (0.038, 0.036, -0.002)
C10: at (2.900, 1.566, -0.897); force (-0.002, -0.005, -0.002)
C11: at (4.152, 2.245, -1.062); force (-0.018, -0.009, 0.005)
N12: at (5.162, 2.795, -1.197); force (0.018, 0.009, -0.001)
C13: at (2.657, 0.381, -1.591); force (0.006, 0.016, 0.010)
C14: at (1.440, -0.265, -1.429); force (-0.014, -0.038, -0.017)
H15: at (-3.981, -1.979, 1.918); force (-0.004, 0.004, 0.002)
H16: at (-2.973, -0.677, 2.559); force (0.003, 0.003, -0.001)
H17: at (-2.961, -1.624, -0.352); force (0.077, -0.058, 0.033)
H18: at (-3.695, -0.265, 0.284); force (-5.078, 3.828, -0.817)
H19: at (-0.924, -1.367, -1.024); force (0.001, 0.007, 0.019)
H20: at (-0.045, 1.840, 0.768); force (0.021, -0.010, -0.019)
H21: at (2.132, 3.016, 0.490); force (-0.004, -0.019, -0.010)
H22: at (3.416, -0.021, -2.246); force (0.000, -0.004, -0.003)
H23: at (1.246, -1.187, -1.962); force (0.003, 0.021, 0.013)

**CC(=O)/C(Cc1ccc(N)cc1)=N/O**

C1: at (2.856, -0.995, 2.403); force (-0.023, -0.015, 0.007)
C2: at (2.305, -1.079, 1.008); force (0.007, 0.000, 0.032)
O3: at (2.944, -0.730, 0.036); force (0.008, 0.005, -0.015)
C4: at (0.917, -1.611, 0.813); force (-0.006, 0.007, -0.024)
C5: at (0.322, -1.604, -0.564); force (0.007, 0.035, 0.015)
C6: at (-0.363, -0.285, -0.843); force (0.014, -0.020, 0.011)
C7: at (0.357, 0.804, -1.331); force (-0.010, 0.038, -0.009)
C8: at (-0.264, 2.025, -1.564); force (0.046, -0.056, 0.019)
C9: at (-1.626, 2.187, -1.312); force (0.042, 0.071, -0.107)
N10: at (-2.241, 3.432, -1.490); force (1.522, 1.908, -1.943)
C11: at (-2.350, 1.101, -0.819); force (-0.007, 0.002, -0.004)
C12: at (-1.722, -0.116, -0.587); force (-0.022, -0.001, 0.007)
N13: at (0.341, -2.009, 1.886); force (0.020, -0.009, 0.026)
O14: at (-0.945, -2.481, 1.647); force (-0.029, -0.004, 0.007)
H15: at (3.856, -0.575, 2.357); force (0.009, 0.001, -0.003)
H16: at (2.881, -1.985, 2.856); force (-0.001, 0.012, -0.002)
H17: at (2.211, -0.377, 3.026); force (0.006, -0.006, -0.012)
H18: at (1.131, -1.756, -1.275); force (0.010, -0.008, -0.011)
H19: at (-0.388, -2.423, -0.648); force (-0.012, -0.016, -0.002)
H20: at (1.415, 0.695, -1.528); force (-0.008, 0.001, 0.001)
H21: at (0.313, 2.860, -1.942); force (-0.007, 0.003, -0.012)
H22: at (-3.229, 3.379, -1.667); force (-0.019, 0.044, -0.111)
H23: at (-1.737, 4.080, -2.232); force (-1.549, -1.999, 2.148)
H24: at (-3.407, 1.212, -0.617); force (-0.012, -0.003, 0.003)
H25: at (-2.297, -0.947, -0.201); force (0.006, 0.005, -0.003)
H26: at (-1.234, -2.745, 2.524); force (0.009, 0.004, -0.015)